Reaction enthalpies from bond strengths, calculated (gas phase, 298.15 K, bond dissociation enthalpies in kJ/mol, machine-learned potential, ±2 kJ/mol)

C#CC1OC1CC=C + N -> C=CN + C#CC1OC1C
Broken: C-C in C#CC1OC1CC=C 412, N-H in N 449
Formed: C-N in C=CN 427, C-H in C#CC1OC1C 418
ΔH = 861 - 845 = 16 kJ/mol